Acidities, calculated (gas phase, 298.15 K, ±3 kJ/mol)

O=C(NCCO)NCC(F)(F)F:

ion formed	atom	deprotonation enthalpy (kJ/mol)
O=C([N-]CC(F)(F)F)NCCO	N	1421.3
O=C([N-]CCO)NCC(F)(F)F	N	1439.3

CC(=O)Nc1c[nH]c2cc(S(C)(=O)=O)ccc12:

ion formed	atom	deprotonation enthalpy (kJ/mol)
CC(=O)Nc1c[n-]c2cc(S(C)(=O)=O)ccc12	N	1378.4
CC(=O)[N-]c1c[nH]c2cc(S(C)(=O)=O)ccc12	N	1424.7
[CH2-]S(=O)(=O)c1ccc2c(NC(C)=O)c[nH]c2c1	C	1519.5
[CH2-]C(=O)Nc1c[nH]c2cc(S(C)(=O)=O)ccc12	C	1522.3

COC(=O)c1cc(Br)nc(S(C)(=O)=O)n1:

ion formed	atom	deprotonation enthalpy (kJ/mol)
[CH2-]S(=O)(=O)c1nc(Br)cc(C(=O)OC)n1	C	1484.7

O=[N+]([O-])C1CCCC1F:

ion formed	atom	deprotonation enthalpy (kJ/mol)
O=[N+]([O-])[C-]1CCCC1F	C	1451.7

O=C(O)CC(Cl)CC(F)(F)F:

ion formed	atom	deprotonation enthalpy (kJ/mol)
O=C([O-])CC(Cl)CC(F)(F)F	O	1383.1

CC(=O)CCC(COC(C)=O)Cc1ccccc1:

ion formed	atom	deprotonation enthalpy (kJ/mol)
CC(=O)[CH-]CC(COC(C)=O)Cc1ccccc1	C	1492.5
[CH2-]C(=O)OCC(CCC(C)=O)Cc1ccccc1	C	1507.6
[CH2-]C(=O)CCC(COC(C)=O)Cc1ccccc1	C	1510.3

COC(=O)c1cccc(C=CCOC(C)=O)c1:

ion formed	atom	deprotonation enthalpy (kJ/mol)
[CH2-]C(=O)OCC=Cc1cccc(C(=O)OC)c1	C	1538.2

CSc1cc(N(C)C)ccc1NC(C)=O:

ion formed	atom	deprotonation enthalpy (kJ/mol)
CSc1cc(N(C)C)ccc1[N-]C(C)=O	N	1460.0
[CH2-]C(=O)Nc1ccc(N(C)C)cc1SC	C	1537.1